Computed vibrations of NC(=O)[C@H](Br)C[C@@H]1CO1, C5H8BrNO2 (gas phase, harmonic)

Frequencies (harmonic, cm-1): 21, 55, 86, 138, 198, 265, 279, 308, 359, 412, 464, 563, 613, 664, 727, 803, 872, 914, 943, 959, 1066, 1104, 1108, 1122, 1167, 1177, 1212, 1261, 1286, 1295, 1367, 1395, 1452, 1477, 1535, 1617, 1757, 3051, 3107, 3114, 3127, 3149, 3210, 3600, 3739
Zero-point energy: 83.1 kcal/mol
Entropy at 298.15 K (vibrations below 60 cm^-1 counted as 60): 418.9 J/(mol K)
Rotational constants (GHz): 1.388, 0.839, 0.558